# Conformers (calculated, gas phase, atoms numbered as in the SMILES, hydrogens last, machine-learned potential, ±0.004 eV)

## CC(C)(COC(F)(F)F)[C@]12CC[C@H]1SCN[C@H]2Oc1cscn1

conformer: shape | relative energy (eV)
1: C1-C2-C4-O5 66°; C2-C4-O5-C6 172°; C4-O5-C6-F7 179°; C1-C2-C10-C11 -171°; N16-C17-O18-C19 -76°; C2 on C10 axial; C11 on C10 axial; C12 on C13 axial; O18 on C17 axial | 0.000
2: C1-C2-C4-O5 -176°; C2-C4-O5-C6 173°; C4-O5-C6-F7 179°; C1-C2-C10-C11 168°; N16-C17-O18-C19 -82° | 0.003
3: C1-C2-C4-O5 -159°; C2-C4-O5-C6 -172°; C4-O5-C6-F7 -177°; C1-C2-C10-C11 65°; N16-C17-O18-C19 -89° | 0.032
4: C1-C2-C4-O5 -169°; C2-C4-O5-C6 -172°; C4-O5-C6-F7 61°; C1-C2-C10-C11 -180°; N16-C17-O18-C19 -73°; C2 on C10 axial; C11 on C10 axial; C12 on C13 axial; O18 on C17 axial | 0.034
5: C1-C2-C4-O5 68°; C2-C4-O5-C6 179°; C4-O5-C6-F7 -180°; C1-C2-C10-C11 -45°; N16-C17-O18-C19 -82° | 0.083

## CC(C)(COC(F)(F)F)[C@]12CC[C@H]1SCN[C@@H]2Oc1cscn1

1: C1-C2-C4-O5 -69°; C2-C4-O5-C6 -174°; C4-O5-C6-F7 -59°; C1-C2-C10-C11 34°; N16-C17-O18-C19 71° | 0.000
2: C1-C2-C4-O5 -169°; C2-C4-O5-C6 -176°; C4-O5-C6-F7 60°; C1-C2-C10-C11 -174°; N16-C17-O18-C19 67°; C2 on C10 axial; C11 on C10 axial; C12 on C13 axial; O18 on C17 equatorial | 0.008
3: C1-C2-C4-O5 56°; C2-C4-O5-C6 -159°; C4-O5-C6-F7 64°; C1-C2-C10-C11 -82°; N16-C17-O18-C19 72° | 0.011
4: C1-C2-C4-O5 -164°; C2-C4-O5-C6 176°; C4-O5-C6-F7 -180°; C1-C2-C10-C11 -46°; N16-C17-O18-C19 67°; C2 on C10 axial; C11 on C10 axial; C12 on C13 axial; O18 on C17 equatorial | 0.039
5: C1-C2-C4-O5 -55°; C2-C4-O5-C6 178°; C4-O5-C6-F7 59°; C1-C2-C10-C11 71°; N16-C17-O18-C19 73°; C2 on C10 axial; C11 on C10 axial; C12 on C13 axial; O18 on C17 equatorial | 0.070

## CC(C)(COC(F)(F)F)[C@]12CC[C@@H]1SCN[C@H]2Oc1cscn1

1: C1-C2-C4-O5 -55°; C2-C4-O5-C6 180°; C4-O5-C6-F7 -61°; C1-C2-C10-C11 54°; N16-C17-O18-C19 -70°; C2 on C10 axial; C11 on C10 equatorial; C12 on C13 equatorial; O18 on C17 axial | 0.000
2: C1-C2-C4-O5 -158°; C2-C4-O5-C6 179°; C4-O5-C6-F7 179°; C1-C2-C10-C11 57°; N16-C17-O18-C19 -71°; C2 on C10 axial; C11 on C10 equatorial; C12 on C13 equatorial; O18 on C17 axial | 0.030
3: C1-C2-C4-O5 179°; C2-C4-O5-C6 178°; C4-O5-C6-F7 179°; C1-C2-C10-C11 59°; N16-C17-O18-C19 -71°; C2 on C10 axial; C11 on C10 equatorial; C12 on C13 equatorial; O18 on C17 axial | 0.075
4: C1-C2-C4-O5 160°; C2-C4-O5-C6 -172°; C4-O5-C6-F7 61°; C1-C2-C10-C11 177°; N16-C17-O18-C19 -71°; C2 on C10 axial; C11 on C10 equatorial; C12 on C13 equatorial; O18 on C17 axial | 0.094
5: C1-C2-C4-O5 -57°; C2-C4-O5-C6 173°; C4-O5-C6-F7 179°; C1-C2-C10-C11 174°; N16-C17-O18-C19 -68°; C2 on C10 axial; C11 on C10 equatorial; C12 on C13 equatorial; O18 on C17 axial | 0.110

## CC/C=C/CCN

1: C1-C2-C3-C4 -121°; C3-C4-C5-C6 -114°; C4-C5-C6-N7 66°; C5-C6-N7-H19 -176° | 0.000
2: C1-C2-C3-C4 116°; C3-C4-C5-C6 -114°; C4-C5-C6-N7 66°; C5-C6-N7-H19 -176° | 0.002
3: C1-C2-C3-C4 116°; C3-C4-C5-C6 -114°; C4-C5-C6-N7 64°; C5-C6-N7-H19 -53° | 0.005
4: C1-C2-C3-C4 -119°; C3-C4-C5-C6 -116°; C4-C5-C6-N7 -178°; C5-C6-N7-H19 -59° | 0.032
5: C1-C2-C3-C4 117°; C3-C4-C5-C6 -117°; C4-C5-C6-N7 -178°; C5-C6-N7-H19 58° | 0.034